**Reaction thermochemistry (computed, gas phase, 298.15 K, ±3 kJ/mol)**

{"reaction": "O=C1NCCC(Br)C1Cl + hydrogen chloride, Cl = O=C1CC(Br)CCN1 + chlorine, ClCl", "heat_of_reaction_kj_per_mol": 111.5}